## Reaction thermochemistry (calculated, isolated molecules, 298.15 K, ±2 kJ/mol)

reaction,reaction enthalpy (kJ/mol),Gibbs energy of reaction (kJ/mol)
C=COC(S)C=C + [H][H] ⇌ C=COC(S)CC,-132.9,-96.8